## Binding of pairs of molecules (computed, gas phase, best geometry found, against the relaxed molecules far apart, from a machine-learned potential, ±0.1 kcal/mol)

{"pair": "C#CC(C)(O)O with phenol (Oc1ccccc1)", "energy_gained_on_contact_kcal_per_mol": 8.4, "closest_contact": "H···O 2.00 Å"}
{"pair": "C=C[C@@H](O)C#N with phenol (Oc1ccccc1)", "energy_gained_on_contact_kcal_per_mol": 8.3, "closest_contact": "N···H 2.20 Å"}
{"pair": "OCCS with ethylene (C=C)", "energy_gained_on_contact_kcal_per_mol": 1.8, "closest_contact": "O···H 2.45 Å"}
{"pair": "methyl formate (COC=O) with fluoroform (FC(F)F)", "energy_gained_on_contact_kcal_per_mol": 2.6, "closest_contact": "O···H 2.50 Å"}
{"pair": "N#CCBCN with fluorobenzene (Fc1ccccc1)", "energy_gained_on_contact_kcal_per_mol": 8.0, "closest_contact": "N···H 2.51 Å"}
{"pair": "C=C(C)CBr with acetonitrile (CC#N)", "energy_gained_on_contact_kcal_per_mol": 5.0, "closest_contact": "H···N 2.52 Å"}
{"pair": "CC#CCCl with chloroform (ClC(Cl)Cl)", "energy_gained_on_contact_kcal_per_mol": 5.6, "closest_contact": "C···H 2.64 Å"}
{"pair": "NC(=O)/C=C/S with ethylene (C=C)", "energy_gained_on_contact_kcal_per_mol": 3.2, "closest_contact": "H···H 2.41 Å"}